## Conformers, calculated (gas phase, atoms numbered as in the SMILES, hydrogens last, ±0.1 kcal/mol)

### CN(C)c1ccc2ccc(C(=O)O)cc2n1

conformer: shape | relative energy (kcal/mol)
1: C1-N2-C4-C5 170°; C9-C10-C11-O12 1°; C10-C11-O13-H27 -180° | 0.00
2: C1-N2-C4-C5 -17°; C9-C10-C11-O12 179°; C10-C11-O13-H27 -180° | 0.35
3: C1-N2-C4-C5 169°; C9-C10-C11-O12 18°; C10-C11-O13-H27 6° | 5.14
4: C1-N2-C4-C5 169°; C9-C10-C11-O12 -15°; C10-C11-O13-H27 -5° | 5.14

### CNc1cc(F)ncc1CN

1: C1-N2-C3-C4 -9°; C8-C9-C10-N11 126°; C9-C10-N11-H20 180°; hydrogen bond N2-H···N11 2.09 Å | 0.00
2: C1-N2-C3-C4 12°; C8-C9-C10-N11 107°; C9-C10-N11-H20 -64° | 4.06
3: C1-N2-C3-C4 -11°; C8-C9-C10-N11 -7°; C9-C10-N11-H20 175° | 5.29

### [C-]#[N+]CCC#N

conformer: shape; relative energy (kcal/mol)
1: N2-C3-C4-C5 -180°; 0.00
2: N2-C3-C4-C5 66°; 0.87